**Computed deprotonation enthalpies of CSCC#CCC=O (isolated molecules, 298.15 K, machine-learned potential, ±1.9 kJ/mol)**

ion formed: atom; deprotonation enthalpy (kJ/mol)
- CSCC#C[CH-]C=O: C; 1436.2